Conformers (computed, gas phase, atoms numbered as in the SMILES, hydrogens last, machine-learned potential, ±0.4 kJ/mol)

C=C[C@H](C[C@@H](C=C)C(N)=O)SC

conformer,shape,energy above the lowest (kJ/mol)
1,C1-C2-C3-C4 -126°; C2-C3-C4-C5 179°; C3-C4-C5-C6 177°; C4-C5-C6-C7 -118°; C4-C5-C8-N9 161°,0.0
2,C1-C2-C3-C4 11°; C2-C3-C4-C5 179°; C3-C4-C5-C6 -42°; C4-C5-C6-C7 -116°; C4-C5-C8-N9 -153°,2.0
3,C1-C2-C3-C4 -128°; C2-C3-C4-C5 168°; C3-C4-C5-C6 169°; C4-C5-C6-C7 10°; C4-C5-C8-N9 -91°,4.8
4,C1-C2-C3-C4 -125°; C2-C3-C4-C5 -180°; C3-C4-C5-C6 -42°; C4-C5-C6-C7 -118°; C4-C5-C8-N9 -157°,6.8
5,C1-C2-C3-C4 -115°; C2-C3-C4-C5 -66°; C3-C4-C5-C6 156°; C4-C5-C6-C7 -120°; C4-C5-C8-N9 143°,10.3

C=C(C)/C=C\OCC(=C)[C@H]1CO1

conformer,shape,energy above the lowest (kJ/mol)
1,C1-C2-C4-C5 180°; C4-C5-O6-C7 -170°; C5-O6-C7-C8 67°; O6-C7-C8-C9 -127°; C7-C8-C10-C11 108°,0.0
2,C1-C2-C4-C5 179°; C4-C5-O6-C7 172°; C5-O6-C7-C8 -177°; O6-C7-C8-C9 -124°; C7-C8-C10-C11 106°,2.5
3,C1-C2-C4-C5 -180°; C4-C5-O6-C7 180°; C5-O6-C7-C8 179°; O6-C7-C8-C9 0°; C7-C8-C10-C11 110°,4.2
4,C1-C2-C4-C5 -180°; C4-C5-O6-C7 169°; C5-O6-C7-C8 -67°; O6-C7-C8-C9 124°; C7-C8-C10-C11 -139°,4.8
5,C1-C2-C4-C5 -180°; C4-C5-O6-C7 -168°; C5-O6-C7-C8 89°; O6-C7-C8-C9 119°; C7-C8-C10-C11 -132°,5.8

CCCO[C@H]1CCC[C@H]1NO

conformer,shape,energy above the lowest (kJ/mol)
1,C1-C2-C3-O4 64°; C2-C3-O4-C5 -178°; C3-O4-C5-C6 85°; C8-C9-N10-O11 177°; C9-N10-O11-H28 127°,0.0
2,C1-C2-C3-O4 -65°; C2-C3-O4-C5 169°; C3-O4-C5-C6 81°; C8-C9-N10-O11 176°; C9-N10-O11-H28 128°,0.8
3,C1-C2-C3-O4 177°; C2-C3-O4-C5 178°; C3-O4-C5-C6 164°; C8-C9-N10-O11 -169°; C9-N10-O11-H28 -91°; hydrogen bond O11-H···O4 2.26 Å,6.5
4,C1-C2-C3-O4 -63°; C2-C3-O4-C5 172°; C3-O4-C5-C6 66°; C8-C9-N10-O11 -167°; C9-N10-O11-H28 -77°; hydrogen bond O11-H···O4 2.04 Å,7.8
5,C1-C2-C3-O4 60°; C2-C3-O4-C5 81°; C3-O4-C5-C6 86°; C8-C9-N10-O11 -56°; C9-N10-O11-H28 -127°,9.6